Computed conformers of C#CC[C@H](Br)CC=O (isolated molecules, atoms numbered as in the SMILES, hydrogens last, from a machine-learned potential, ±0.004 eV):

conformer	shape	relative energy (eV)
1	C2-C3-C4-Br5 69°; C3-C4-C6-C7 -67°; C4-C6-C7-O8 -6°	0.000
2	C2-C3-C4-Br5 -175°; C3-C4-C6-C7 -166°; C4-C6-C7-O8 14°	0.017
3	C2-C3-C4-Br5 -175°; C3-C4-C6-C7 -177°; C4-C6-C7-O8 -144°	0.040
4	C2-C3-C4-Br5 -64°; C3-C4-C6-C7 -71°; C4-C6-C7-O8 -3°	0.051
5	C2-C3-C4-Br5 -177°; C3-C4-C6-C7 57°; C4-C6-C7-O8 -6°	0.059